Conformers, computed (isolated molecules, atoms numbered as in the SMILES, hydrogens last, machine-learned potential, ±0.4 kJ/mol):

CP(C)[C@@H]1CCC[C@@H]([C@H](C#N)Nc2nnns2)NC[C@H]1B(O)O:

conformer: shape | relative energy (kJ/mol)
1: C1-P2-C4-C5 45°; C7-C8-C9-C10 60°; C8-C9-N12-C13 -167°; C9-N12-C13-N14 160°; C19-C20-B21-O22 71° | 0.00
2: C1-P2-C4-C5 -163°; C7-C8-C9-C10 -172°; C8-C9-N12-C13 -165°; C9-N12-C13-N14 12°; C19-C20-B21-O22 21° | 1.88
3: C1-P2-C4-C5 50°; C7-C8-C9-C10 -53°; C8-C9-N12-C13 -163°; C9-N12-C13-N14 -161°; C19-C20-B21-O22 -124° | 5.37
4: C1-P2-C4-C5 -62°; C7-C8-C9-C10 -60°; C8-C9-N12-C13 72°; C9-N12-C13-N14 162°; C19-C20-B21-O22 53° | 19.43

CP(C)[C@@H]1CCC[C@@H](C(F)(F)F)CC1:

1: C1-P2-C4-C5 -174°; C7-C8-C9-F10 67° | 0.00
2: C1-P2-C4-C5 -40°; C7-C8-C9-F10 -59° | 4.46
3: C1-P2-C4-C5 -171°; C7-C8-C9-F10 -60° | 4.88
4: C1-P2-C4-C5 172°; C7-C8-C9-F10 67° | 7.17
5: C1-P2-C4-C5 -166°; C7-C8-C9-F10 179° | 9.82

CP(C)[C@@H]1CCC[C@H](C(F)(F)F)CC1:

1: C1-P2-C4-C5 -74°; C7-C8-C9-F10 -63° | 0.00
2: C1-P2-C4-C5 43°; C7-C8-C9-F10 177° | 3.67
3: C1-P2-C4-C5 171°; C7-C8-C9-F10 177° | 4.35
4: C1-P2-C4-C5 -176°; C7-C8-C9-F10 -59° | 5.80
5: C1-P2-C4-C5 87°; C7-C8-C9-F10 -66° | 6.01

CP(C)[C@@H]1CCC[C@@H]([C@@H](O)[C@H]2C[C@H]3CCCCN[C@@H]3CN2)C1:

1: C1-P2-C4-C5 80°; C7-C8-C9-O10 -169°; C8-C9-O10-H38 -164°; C8-C9-C11-C12 179°; P2 on C4 equatorial; C9 on C8 axial; C9 on C11 equatorial; C14 on C13 equatorial; N18 on C19 equatorial | 0.00
2: C1-P2-C4-C5 79°; C7-C8-C9-O10 -178°; C8-C9-O10-H38 138°; C8-C9-C11-C12 86°; P2 on C4 equatorial; C9 on C8 axial; C9 on C11 equatorial; C14 on C13 equatorial; N18 on C19 equatorial; hydrogen bond O10-H···N21 1.91 Å | 2.43
3: C1-P2-C4-C5 -54°; C7-C8-C9-O10 -176°; C8-C9-O10-H38 135°; C8-C9-C11-C12 88°; P2 on C4 equatorial; C9 on C8 axial; C9 on C11 equatorial; C14 on C13 equatorial; N18 on C19 equatorial; hydrogen bond O10-H···N21 1.91 Å | 4.98
4: C1-P2-C4-C5 -167°; C7-C8-C9-O10 54°; C8-C9-O10-H38 57°; C8-C9-C11-C12 144°; P2 on C4 equatorial; C9 on C8 axial; C9 on C11 equatorial; C14 on C13 equatorial; N18 on C19 equatorial | 6.20
5: C1-P2-C4-C5 64°; C7-C8-C9-O10 -79°; C8-C9-O10-H38 160°; C8-C9-C11-C12 62°; hydrogen bond O10-H···N21 2.09 Å | 11.00